# Conformers, calculated (gas phase, atoms numbered as in the SMILES, hydrogens last, from a machine-learned potential, ±0.4 kJ/mol)

## CC(=O)Oc1cc(-c2cccs2)on1

conformer	shape	relative energy (kJ/mol)
1	C1-C2-O4-C5 -179°; C2-O4-C5-C6 -28°; C6-C7-C8-C9 178°	0.0
2	C1-C2-O4-C5 -180°; C2-O4-C5-C6 0°; C6-C7-C8-C9 0°	1.2
3	C1-C2-O4-C5 13°; C2-O4-C5-C6 -134°; C6-C7-C8-C9 -179°	15.5

## C#Cc1cnncc1[C@H](C)[C@]1(Cl)CC[C@H](C)N[C@H]1[Si](C)(C)C

conformer	shape	relative energy (kJ/mol)
1	C7-C8-C9-C10 -136°; C8-C9-C11-Cl12 -178°; N17-C18-Si19-C20 156°; C9 on C11 equatorial; Cl12 on C11 axial; C16 on C15 axial; Si19 on C18 equatorial	0.0
2	C7-C8-C9-C10 43°; C8-C9-C11-Cl12 168°; N17-C18-Si19-C20 -74°	4.6
3	C7-C8-C9-C10 53°; C8-C9-C11-Cl12 96°; N17-C18-Si19-C20 -47°; C9 on C11 equatorial; Cl12 on C11 axial; C16 on C15 axial; Si19 on C18 equatorial	5.9

## C#Cc1cnncc1[C@H](C)[C@]1(Cl)CC[C@@H](C)N[C@H]1[Si](C)(C)C

conformer	shape	relative energy (kJ/mol)
1	C7-C8-C9-C10 -136°; C8-C9-C11-Cl12 -178°; N17-C18-Si19-C20 35°; C9 on C11 equatorial; Cl12 on C11 axial; C16 on C15 equatorial; Si19 on C18 equatorial	0.0
2	C7-C8-C9-C10 55°; C8-C9-C11-Cl12 93°; N17-C18-Si19-C20 -44°; C9 on C11 equatorial; Cl12 on C11 axial; C16 on C15 equatorial; Si19 on C18 equatorial	10.6
3	C7-C8-C9-C10 -136°; C8-C9-C11-Cl12 -178°; N17-C18-Si19-C20 31°; C9 on C11 equatorial; Cl12 on C11 axial; C16 on C15 equatorial; Si19 on C18 equatorial	12.3
4	C7-C8-C9-C10 -89°; C8-C9-C11-Cl12 -152°; N17-C18-Si19-C20 -83°; C9 on C11 equatorial; Cl12 on C11 axial; C16 on C15 equatorial; Si19 on C18 equatorial	14.7